**Computed enthalpies of isomers (gas phase, 298.15 K, ±0.2 kcal/mol)**

**C12H15NO2**

isomer: enthalpy above the lowest of these (kcal/mol)
COC[C@H]1C(=O)N[C@H]1Cc1ccccc1: 0.9
COC[C@H]1C(=O)N[C@@H]1Cc1ccccc1: 0.0

**C11H20O2**

COC[C@@H]1CC[C@@H](CC(C)=O)CC1: 0.0
COC[C@@H]1CC[C@H](CC(C)=O)CC1: 2.7